Bond lengths and angles of OCCn1cnnc1N(O)/C=N\O, computed (gas phase, atoms numbered as in the SMILES, hydrogens last):

{"bond": "O1-C2", "length_angstrom": 1.403}
{"bond": "C2-C3", "length_angstrom": 1.521}
{"bond": "C3-N4", "length_angstrom": 1.457}
{"bond": "N4:C5", "length_angstrom": 1.359}
{"bond": "C5:N6", "length_angstrom": 1.311}
{"bond": "N6:N7", "length_angstrom": 1.376}
{"bond": "N7:C8", "length_angstrom": 1.306}
{"bond": "C8-N9", "length_angstrom": 1.399}
{"bond": "N9-O10", "length_angstrom": 1.420}
{"bond": "N9-C11", "length_angstrom": 1.395}
{"bond": "C11=N12", "length_angstrom": 1.275}
{"bond": "N12-O13", "length_angstrom": 1.413}
{"bond": "C8:N4", "length_angstrom": 1.359}

{"angle": "O1-C2-C3", "value_degrees": 113.2}
{"angle": "C2-C3-N4", "value_degrees": 113.0}
{"angle": "C3-N4-C5", "value_degrees": 128.0}
{"angle": "C3-N4-C8", "value_degrees": 128.8}
{"angle": "C5-N4-C8", "value_degrees": 103.2}
{"angle": "N4-C5-N6", "value_degrees": 111.4}
{"angle": "C5-N6-N7", "value_degrees": 106.9}
{"angle": "N6-N7-C8", "value_degrees": 106.7}
{"angle": "N7-C8-N9", "value_degrees": 125.6}
{"angle": "N7-C8-N4", "value_degrees": 111.8}
{"angle": "N9-C8-N4", "value_degrees": 122.5}
{"angle": "C8-N9-O10", "value_degrees": 110.7}
{"angle": "C8-N9-C11", "value_degrees": 119.4}
{"angle": "O10-N9-C11", "value_degrees": 111.2}